Computed bonds broken and formed (gas phase, 298.15 K, bond dissociation enthalpies in kcal/mol, from a machine-learned potential, ±0.5 kcal/mol)

COC1CCC(=O)C(F)C1 + water (O) → COC1CCC(=O)C(O)C1 + hydrogen fluoride (F): ΔH -4.8 kcal/mol
  broken: C-F in COC1CCC(=O)C(F)C1 103.0, O-H in water (O) 118.6
  formed: C-O in COC1CCC(=O)C(O)C1 90.1, F-H in hydrogen fluoride (F) 136.3